Computed enthalpies of isomers (isolated molecules, 298.15 K)

**C12H7NO3 (±3 kJ/mol)**

isomer: relative enthalpy (kJ/mol)
C#Cc1ccc(-c2ccc([N+](=O)[O-])cc2)o1: 455
N#Cc1ccc(-c2ccc(C(=O)O)o2)cc1: 0

**C3H5ClS (±0.6 kJ/mol)**

CS/C=C/Cl: 5
CS/C=C\Cl: 0

**C5H6F2O2 (±0.8 kJ/mol)**

CC(=O)/C=C(/O)C(F)F: 35
CC(=O)/C=C(\O)C(F)F: 0

**C10H17N3O2S (±3 kJ/mol)**

C1CO[C@H](/N=N/[C@H]2CC[C@@H]3SCO[C@@H]3N2)C1: 114
c1[nH]nnc1COCO[C@H]1CCCCSC1: 107
C[C@H]1N[C@@H](/C=N/OC=O)N[C@H]2SCCC[C@H]12: 93
CS(=O)(=O)[C@H]1CC[C@H](Cn2cccn2)NC1: 11
CC(C)[C@H]1CCC[C@@H]1S(=O)(=O)c1nc[nH]n1: 0

**C5H9NO (±0.7 kJ/mol)**

C=C(C)[C@H]1O[C@@H]1N: 2
C=C(C)[C@H]1O[C@H]1N: 0

**C4H8BClO2 (±0.8 kJ/mol)**

OB(O)C/C=C\CCl: 1
OB(O)C/C=C/CCl: 0

**C6H7N7O (±1 kJ/mol)**

Cc1nnc(/C=N\OC#N)c(NN)n1: 30
Cc1nnc(/C=N/OC#N)c(NN)n1: 0

**C8H9NO2S (±2 kJ/mol)**

O/N=C(\S)COc1ccccc1: 244
O=C(Cc1ccncc1)[C@H](O)S: 93
COC(=O)c1ncccc1SC: 83
CSc1ccc(OC(C)=O)cn1: 52
NC(=O)COc1cccc(S)c1: 43
CC(=O)Nc1cscc1C(C)=O: 0